## Bond lengths and angles, computed (isolated molecules, atoms numbered as in the SMILES, hydrogens last)

### OC/C=C\[C@H](O)CCO

bond	length (Å)
O1-C2	1.434
C2-C3	1.501
C3=C4	1.337
C4-C5	1.498
C5-O6	1.428
C5-C7	1.520
C7-C8	1.520
C8-O9	1.416

angle	value (degrees)
O1-C2-C3	112.6
C2-C3-C4	124.9
C3-C4-C5	126.5
C4-C5-O6	109.8
C4-C5-C7	112.0
O6-C5-C7	106.1
C5-C7-C8	113.6
C7-C8-O9	112.4

### CC(=O)C[C@H](O)[C@H](O)CCO

bond	length (Å)
C1-C2	1.500
C2=O3	1.218
C2-C4	1.512
C4-C5	1.527
C5-O6	1.415
C5-C7	1.528
C7-O8	1.422
C7-C9	1.520
C9-C10	1.512
C10-O11	1.432

angle	value (degrees)
C1-C2-O3	121.8
C1-C2-C4	117.2
O3-C2-C4	121.0
C2-C4-C5	112.5
C4-C5-O6	111.9
C4-C5-C7	111.9
O6-C5-C7	110.1
C5-C7-O8	107.3
C5-C7-C9	110.9
O8-C7-C9	112.3
C7-C9-C10	113.1
C9-C10-O11	108.2

### CC(=O)C[C@H](O)[C@@H](O)CCO

bond	length (Å)
C1-C2	1.503
C2=O3	1.215
C2-C4	1.514
C4-C5	1.518
C5-O6	1.421
C5-C7	1.520
C7-O8	1.422
C7-C9	1.516
C9-C10	1.524
C10-O11	1.411

angle	value (degrees)
C1-C2-O3	121.6
C1-C2-C4	116.7
O3-C2-C4	121.7
C2-C4-C5	112.8
C4-C5-O6	110.7
C4-C5-C7	113.3
O6-C5-C7	105.2
C5-C7-O8	108.5
C5-C7-C9	113.9
O8-C7-C9	108.2
C7-C9-C10	112.7
C9-C10-O11	113.1

### C=CNc1nc(OCCB(O)O)c(B(O)O)nc1SC

bond	length (Å)
C1=C2	1.334
C2-N3	1.391
N3-C4	1.365
C4:N5	1.324
N5:C6	1.329
C6-O7	1.354
O7-C8	1.445
C8-C9	1.521
C9-B10	1.579
B10-O11	1.363
B10-O12	1.367
C6:C13	1.392
C13-B14	1.571
B14-O15	1.359
B14-O16	1.358
C13:N17	1.358
N17:C18	1.311
C18-S19	1.761
S19-C20	1.795
C18:C4	1.425

angle	value (degrees)
C1-C2-N3	123.5
C2-N3-C4	124.5
N3-C4-N5	119.0
N3-C4-C18	120.2
N5-C4-C18	120.8
C4-N5-C6	117.0
N5-C6-O7	118.5
N5-C6-C13	124.0
O7-C6-C13	117.5
C6-O7-C8	117.6
O7-C8-C9	109.7
C8-C9-B10	109.3
C9-B10-O11	118.5
C9-B10-O12	117.3